Relaxed molecules: computed positions (Å); atoms in the order of the SMILES, hydrogens last

**N#Cc1ccc(CCCCl)cc1**

atom x y z
N1 -0.037 1.343 -5.014
C2 -0.037 0.902 -3.943
C3 -0.037 0.358 -2.616
C4 1.162 0.227 -1.915
C5 1.154 -0.302 -0.632
C6 -0.037 -0.707 -0.031
C7 -0.051 -1.236 1.377
C8 -0.503 -0.179 2.389
C9 0.364 1.060 2.412
Cl10 2.050 0.678 2.885
C11 -1.230 -0.570 -0.745
C12 -1.238 -0.044 -2.027
H13 2.088 0.537 -2.376
H14 2.084 -0.399 -0.086
H15 -0.727 -2.090 1.441
H16 0.943 -1.587 1.647
H17 -1.519 0.145 2.146
H18 -0.531 -0.620 3.386
H19 0.422 1.532 1.435
H20 0.003 1.783 3.137
H21 -2.162 -0.886 -0.294
H22 -2.163 0.056 -2.577

Bonds of each atom but hydrogen, with their lengths:
N1: C2 1.158
C2: N1 1.158, C3 1.434
C3: C2 1.434, C4 1.395, C12 1.397
C4: C3 1.395, C5 1.388, H13 1.080
C5: C4 1.388, C6 1.394, H14 1.083
C6: C5 1.394, C7 1.504, C11 1.397
C7: C6 1.504, C8 1.532, H15 1.091, H16 1.088
C8: C7 1.532, C9 1.512, H17 1.094, H18 1.091
C9: C8 1.512, Cl10 1.792, H19 1.087, H20 1.086
Cl10: C9 1.792
C11: C6 1.397, C12 1.386, H21 1.083
C12: C3 1.397, C11 1.386, H22 1.081

Triple bond: N1#C2
Aromatic bonds: C3:C4, C3:C12, C4:C5, C5:C6, C6:C11, C11:C12

**CC(C)CC=C=CP(C)C**

atom x y z
C1 -0.765 -1.400 1.534
C2 -1.909 -1.450 0.531
C3 -3.239 -1.168 1.216
C4 -1.691 -0.465 -0.619
C5 -0.475 -0.781 -1.449
C6 0.454 0.084 -1.771
C7 1.397 0.937 -2.084
P8 2.950 1.168 -1.164
C9 2.556 0.270 0.382
C10 2.687 2.896 -0.589
H11 -0.696 -0.404 1.979
H12 0.192 -1.621 1.063
H13 -0.925 -2.115 2.341
H14 -1.947 -2.457 0.102
H15 -3.425 -1.882 2.019
H16 -3.238 -0.167 1.653
H17 -4.070 -1.227 0.513
H18 -2.572 -0.485 -1.267
H19 -1.608 0.550 -0.224
H20 -0.386 -1.797 -1.826
H21 1.297 1.516 -2.999
H22 2.531 -0.801 0.190
H23 3.344 0.469 1.108
H24 1.594 0.576 0.796
H25 3.507 3.179 0.069
H26 2.697 3.568 -1.446
H27 1.741 3.006 -0.059

Bonds of each atom but hydrogen, with their lengths:
C1: C2 1.522, H11 1.093, H12 1.089, H13 1.090
C2: C1 1.522, C3 1.522, C4 1.530, H14 1.095
C3: C2 1.522, H15 1.091, H16 1.092, H17 1.090
C4: C2 1.530, C5 1.506, H18 1.094, H19 1.092
C5: C4 1.506, C6 1.310, H20 1.087
C6: C5 1.310, C7 1.310
C7: C6 1.310, P8 1.820, H21 1.087
P8: C7 1.820, C9 1.831, C10 1.840
C9: P8 1.831, H22 1.088, H23 1.090, H24 1.091
C10: P8 1.840, H25 1.089, H26 1.089, H27 1.090

Double bonds: C5=C6, C6=C7

**C=C[C@@H](N/C=C/[SiH3])C(F)F**

atom x y z
C1 -0.763 -3.007 1.033
C2 -1.481 -1.897 0.880
C3 -0.933 -0.592 0.373
N4 0.329 -0.753 -0.297
C5 1.185 0.301 -0.514
C6 1.129 1.539 0.018
Si7 2.453 2.767 -0.328
C8 -1.936 0.090 -0.546
F9 -2.266 -0.742 -1.568
F10 -3.078 0.366 0.135
H11 -1.220 -3.908 1.413
H12 0.291 -3.038 0.801
H13 -2.532 -1.888 1.137
H14 -0.788 0.081 1.222
H15 0.358 -1.496 -0.975
H16 2.004 0.039 -1.176
H17 0.304 1.800 0.671
H18 1.908 4.014 -0.905
H19 3.397 2.164 -1.292
H20 3.196 3.146 0.893
H21 -1.554 1.015 -0.975

Bonds of each atom but hydrogen, with their lengths:
C1: C2 1.331, H11 1.079, H12 1.080
C2: C1 1.331, C3 1.503, H13 1.082
C3: C2 1.503, N4 1.438, C8 1.522, H14 1.093
N4: C3 1.438, C5 1.375, H15 1.006
C5: N4 1.375, C6 1.349, H16 1.085
C6: C5 1.349, Si7 1.839, H17 1.084
Si7: C6 1.839, H18 1.478, H19 1.478, H20 1.479
C8: C3 1.522, F9 1.359, F10 1.358, H21 1.089
F9: C8 1.359
F10: C8 1.358

Double bonds: C1=C2, C5=C6

C3 [C@@H]: H14, N4, C8 clockwise seen from C2
C5=C6 E: N4 and Si7 on opposite sides

**O=C(/C=C/[C@@H](O)Cl)c1ccccc1**

atom x y z
O1 -0.244 0.584 -2.188
C2 -0.141 0.248 -1.022
C3 -1.063 -0.764 -0.435
C4 -1.923 -1.409 -1.225
C5 -2.887 -2.426 -0.731
O6 -2.782 -2.580 0.637
Cl7 -4.562 -1.889 -1.196
C8 0.907 0.853 -0.149
C9 1.263 0.314 1.088
C10 2.263 0.909 1.849
C11 2.904 2.052 1.386
C12 2.553 2.593 0.151
C13 1.565 1.995 -0.614
H14 -1.053 -0.960 0.625
H15 -1.940 -1.203 -2.287
H16 -2.769 -3.370 -1.263
H17 -3.414 -3.246 0.918
H18 0.780 -0.579 1.459
H19 2.537 0.483 2.803
H20 3.674 2.518 1.983
H21 3.052 3.482 -0.211
H22 1.282 2.394 -1.577

Bonds of each atom but hydrogen, with their lengths:
O1: C2 1.218
C2: O1 1.218, C3 1.490, C8 1.492
C3: C2 1.490, C4 1.334, H14 1.078
C4: C3 1.334, C5 1.486, H15 1.082
C5: C4 1.486, O6 1.381, Cl7 1.819, H16 1.090
O6: C5 1.381, H17 0.960
Cl7: C5 1.819
C8: C2 1.492, C9 1.396, C13 1.398
C9: C8 1.396, C10 1.390, H18 1.081
C10: C9 1.390, C11 1.390, H19 1.080
C11: C10 1.390, C12 1.393, H20 1.080
C12: C11 1.393, C13 1.385, H21 1.082
C13: C8 1.398, C12 1.385, H22 1.080

Double bonds: O1=C2, C3=C4
Aromatic bonds: C8:C9, C8:C13, C9:C10, C10:C11, C11:C12, C12:C13

C5 [C@@H]: H16, O6, Cl7 clockwise seen from C4
C3=C4 E: C2 and C5 on opposite sides

**CC(=O)/C(C)=C/C(C)(C)C**

atom x y z
C1 -3.211 0.627 -0.084
C2 -2.064 1.608 -0.171
O3 -2.289 2.798 -0.291
C4 -0.649 1.131 -0.112
C5 0.362 2.233 -0.214
C6 -0.406 -0.185 0.019
C7 0.917 -0.924 0.097
C8 0.611 -2.417 0.227
C9 1.717 -0.493 1.331
C10 1.742 -0.718 -1.177
H11 -4.137 1.190 -0.145
H12 -3.185 0.072 0.852
H13 -3.172 -0.094 -0.900
H14 0.194 2.963 0.578
H15 1.380 1.872 -0.151
H16 0.234 2.768 -1.154
H17 -1.274 -0.831 0.078
H18 1.536 -2.993 0.285
H19 0.029 -2.619 1.127
H20 0.044 -2.774 -0.633
H21 1.992 0.558 1.299
H22 2.634 -1.081 1.399
H23 1.139 -0.662 2.240
H24 2.660 -1.305 -1.121
H25 1.181 -1.048 -2.052
H26 2.016 0.323 -1.328

Bonds of each atom but hydrogen, with their lengths:
C1: C2 1.512, H11 1.085, H12 1.088, H13 1.090
C2: C1 1.512, O3 1.217, C4 1.494
O3: C2 1.217
C4: C2 1.494, C5 1.499, C6 1.345
C5: C4 1.499, H14 1.090, H15 1.082, H16 1.089
C6: C4 1.345, C7 1.517, H17 1.084
C7: C6 1.517, C8 1.530, C9 1.532, C10 1.532
C8: C7 1.530, H18 1.091, H19 1.091, H20 1.090
C9: C7 1.532, H21 1.087, H22 1.091, H23 1.090
C10: C7 1.532, H24 1.091, H25 1.091, H26 1.087

Double bonds: C2=O3, C4=C6

C4=C6 E: C2 and C7 on opposite sides

**C=CCS/C=C/C=O**

atom x y z
C1 0.791 -2.167 -1.098
C2 -0.281 -1.480 -1.491
C3 -1.462 -1.236 -0.616
S4 -1.747 0.534 -0.303
C5 -0.275 0.952 0.504
C6 -0.019 2.160 1.034
C7 1.272 2.397 1.672
O8 1.608 3.451 2.170
H9 1.633 -2.322 -1.756
H10 0.846 -2.600 -0.107
H11 -0.318 -1.046 -2.482
H12 -2.386 -1.561 -1.095
H13 -1.369 -1.758 0.335
H14 0.480 0.173 0.548
H15 -0.728 2.976 1.009
H16 1.956 1.527 1.675

Bonds of each atom but hydrogen, with their lengths:
C1: C2 1.333, H9 1.080, H10 1.083
C2: C1 1.333, C3 1.490, H11 1.082
C3: C2 1.490, S4 1.820, H12 1.090, H13 1.089
S4: C3 1.820, C5 1.730
C5: S4 1.730, C6 1.344, H14 1.086
C6: C5 1.344, C7 1.459, H15 1.081
C7: C6 1.459, O8 1.213, H16 1.107
O8: C7 1.213

Double bonds: C1=C2, C5=C6, C7=O8

C5=C6 E: S4 and C7 on opposite sides

**O/N=C(/CC1CCC1)OC(F)(F)F**

atom x y z
O1 -2.812 1.570 -1.137
N2 -1.520 1.074 -0.977
C3 -1.197 0.941 0.244
C4 0.160 0.446 0.631
C5 1.024 0.071 -0.553
C6 0.668 -1.186 -1.376
C7 2.179 -1.498 -1.466
C8 2.392 -0.577 -0.245
O9 -2.092 1.357 1.216
C10 -2.158 0.698 2.391
F11 -3.222 1.136 3.033
F12 -2.269 -0.619 2.222
F13 -1.093 0.911 3.164
H14 -2.894 1.598 -2.093
H15 0.051 -0.426 1.281
H16 0.645 1.220 1.230
H17 1.147 0.925 -1.218
H18 0.148 -1.918 -0.757
H19 0.112 -1.040 -2.298
H20 2.491 -2.535 -1.379
H21 2.616 -1.069 -2.366
H22 2.349 -1.144 0.685
H23 3.270 0.065 -0.229

Bonds of each atom but hydrogen, with their lengths:
O1: N2 1.393, H14 0.960
N2: O1 1.393, C3 1.270
C3: N2 1.270, C4 1.495, O9 1.385
C4: C3 1.495, C5 1.513, H15 1.093, H16 1.092
C5: C4 1.513, C6 1.544, C8 1.545, H17 1.089
C6: C5 1.544, C7 1.545, H18 1.091, H19 1.087
C7: C6 1.545, C8 1.544, H20 1.086, H21 1.089
C8: C5 1.545, C7 1.544, H22 1.090, H23 1.088
O9: C3 1.385, C10 1.349
C10: O9 1.349, F11 1.318, F12 1.332, F13 1.333
F11: C10 1.318
F12: C10 1.332
F13: C10 1.333

Double bond: N2=C3

N2=C3 Z: O1 and O9 on the same side

**C#C[C@@H]1O[C@H]1C(C)C**

atom x y z
C1 -3.317 -2.123 -0.460
C2 -2.473 -1.425 0.043
C3 -1.452 -0.614 0.659
O4 -1.598 0.810 0.541
C5 -0.517 0.180 -0.146
C6 0.870 0.498 0.335
C7 1.851 -0.542 -0.190
C8 1.256 1.907 -0.099
H9 -4.067 -2.728 -0.906
H10 -1.122 -0.943 1.638
H11 -0.650 0.148 -1.224
H12 0.850 0.459 1.427
H13 1.860 -0.546 -1.281
H14 1.585 -1.544 0.147
H15 2.862 -0.324 0.151
H16 0.539 2.637 0.275
H17 2.245 2.170 0.276
H18 1.279 1.979 -1.187

Bonds of each atom but hydrogen, with their lengths:
C1: C2 1.205, H9 1.062
C2: C1 1.205, C3 1.442
C3: C2 1.442, O4 1.436, C5 1.467, H10 1.084
O4: C3 1.436, C5 1.427
C5: C3 1.467, O4 1.427, C6 1.502, H11 1.087
C6: C5 1.502, C7 1.523, C8 1.524, H12 1.093
C7: C6 1.523, H13 1.091, H14 1.090, H15 1.089
C8: C6 1.524, H16 1.089, H17 1.090, H18 1.091

Triple bond: C1#C2